**Bond lengths and angles (computed, gas phase, atoms numbered as in the SMILES, hydrogens last)**

**CO[C@H](c1cccc2cnccc12)[C@H](C)c1nnno1**

| bond | length (Å) |
| --- | --- |
| C1-O2 | 1.417 |
| O2-C3 | 1.410 |
| C3-C4 | 1.512 |
| C4:C5 | 1.374 |
| C5:C6 | 1.412 |
| C6:C7 | 1.370 |
| C7:C8 | 1.414 |
| C8:C9 | 1.418 |
| C9:N10 | 1.311 |
| N10:C11 | 1.360 |
| C11:C12 | 1.370 |
| C12:C13 | 1.418 |
| C3-C14 | 1.540 |
| C14-C15 | 1.523 |
| C14-C16 | 1.493 |
| C16:N17 | 1.299 |
| N17:N18 | 1.376 |
| N18:N19 | 1.247 |
| N19:O20 | 1.426 |
| C13:C4 | 1.425 |
| O20:C16 | 1.322 |
| C13:C8 | 1.415 |
| C1-H21 | 1.093 |
| C1-H22 | 1.085 |
| C1-H23 | 1.092 |
| C3-H24 | 1.095 |
| C5-H25 | 1.082 |
| C6-H26 | 1.081 |
| C7-H27 | 1.082 |
| C9-H28 | 1.085 |
| C11-H29 | 1.081 |
| C12-H30 | 1.081 |
| C14-H31 | 1.092 |
| C15-H32 | 1.088 |
| C15-H33 | 1.087 |
| C15-H34 | 1.087 |

| angle | value (degrees) |
| --- | --- |
| C1-O2-C3 | 112.4 |
| O2-C3-C4 | 113.0 |
| O2-C3-C14 | 106.3 |
| C4-C3-C14 | 111.6 |
| C3-C4-C5 | 120.6 |
| C3-C4-C13 | 120.2 |
| C5-C4-C13 | 119.3 |
| C4-C5-C6 | 121.5 |
| C5-C6-C7 | 120.1 |
| C6-C7-C8 | 119.8 |
| C7-C8-C9 | 121.5 |
| C7-C8-C13 | 120.3 |
| C9-C8-C13 | 118.2 |
| C8-C9-N10 | 124.6 |

**CO[C@H](c1cccc2cnccc12)[C@@H](C)c1nnno1**

| bond | length (Å) |
| --- | --- |
| C1-O2 | 1.415 |
| O2-C3 | 1.413 |
| C3-C4 | 1.511 |
| C4:C5 | 1.375 |
| C5:C6 | 1.412 |
| C6:C7 | 1.368 |
| C7:C8 | 1.415 |
| C8:C9 | 1.418 |
| C9:N10 | 1.311 |
| N10:C11 | 1.360 |
| C11:C12 | 1.371 |
| C12:C13 | 1.418 |
| C3-C14 | 1.535 |
| C14-C15 | 1.527 |
| C14-C16 | 1.490 |
| C16:N17 | 1.298 |
| N17:N18 | 1.377 |
| N18:N19 | 1.247 |
| N19:O20 | 1.427 |
| C13:C4 | 1.428 |
| O20:C16 | 1.322 |
| C13:C8 | 1.416 |
| C1-H21 | 1.093 |
| C1-H22 | 1.085 |
| C1-H23 | 1.092 |
| C3-H24 | 1.098 |
| C5-H25 | 1.083 |
| C6-H26 | 1.080 |
| C7-H27 | 1.082 |
| C9-H28 | 1.085 |
| C11-H29 | 1.081 |
| C12-H30 | 1.078 |
| C14-H31 | 1.089 |
| C15-H32 | 1.088 |
| C15-H33 | 1.088 |
| C15-H34 | 1.089 |

| angle | value (degrees) |
| --- | --- |
| C1-O2-C3 | 112.6 |
| O2-C3-C4 | 113.8 |
| O2-C3-C14 | 105.9 |
| C4-C3-C14 | 112.7 |
| C3-C4-C5 | 118.5 |
| C3-C4-C13 | 122.5 |
| C5-C4-C13 | 119.0 |
| C4-C5-C6 | 122.1 |
| C5-C6-C7 | 119.7 |
| C6-C7-C8 | 119.9 |
| C7-C8-C9 | 121.1 |
| C7-C8-C13 | 120.6 |
| C9-C8-C13 | 118.3 |
| C8-C9-N10 | 124.6 |

**CO[C@H](c1ccccc1)N(c1nnns1)[C@H](O)c1nccnn1**

| bond | length (Å) |
| --- | --- |
| C1-O2 | 1.422 |
| O2-C3 | 1.391 |
| C3-C4 | 1.507 |
| C4:C5 | 1.394 |
| C5:C6 | 1.388 |
| C6:C7 | 1.393 |
| C7:C8 | 1.389 |
| C8:C9 | 1.392 |
| C3-N10 | 1.478 |
| N10-C11 | 1.350 |
| C11:N12 | 1.324 |
| N12:N13 | 1.348 |
| N13:N14 | 1.271 |
| N14:S15 | 1.700 |
| N10-C16 | 1.440 |
| C16-O17 | 1.401 |
| C16-C18 | 1.523 |
| C18:N19 | 1.339 |
| N19:C20 | 1.319 |
| C20:C21 | 1.399 |
| C21:N22 | 1.323 |
| N22:N23 | 1.334 |
| C9:C4 | 1.391 |
| S15:C11 | 1.716 |
| N23:C18 | 1.324 |
| C1-H24 | 1.085 |
| C1-H25 | 1.092 |
| C1-H26 | 1.090 |
| C3-H27 | 1.091 |
| C5-H28 | 1.083 |
| C6-H29 | 1.081 |
| C7-H30 | 1.081 |
| C8-H31 | 1.081 |
| C9-H32 | 1.080 |
| C16-H33 | 1.093 |
| O17-H34 | 0.969 |
| C20-H35 | 1.082 |
| C21-H36 | 1.080 |

| angle | value (degrees) |
| --- | --- |
| C1-O2-C3 | 112.8 |
| O2-C3-C4 | 109.5 |
| O2-C3-N10 | 109.7 |
| C4-C3-N10 | 110.8 |
| C3-C4-C5 | 118.3 |
| C3-C4-C9 | 121.8 |
| C5-C4-C9 | 119.9 |
| C4-C5-C6 | 120.1 |
| C5-C6-C7 | 120.1 |
| C6-C7-C8 | 119.8 |
| C7-C8-C9 | 120.2 |
| C8-C9-C4 | 119.9 |
| C3-N10-C11 | 120.6 |
| C3-N10-C16 | 118.2 |

**CO[C@H](c1ccn[nH]1)[C@H](C)c1cnc(C[C@@H]2CN(C)CN2)nn1**

| bond | length (Å) |
| --- | --- |
| C1-O2 | 1.415 |
| O2-C3 | 1.408 |
| C3-C4 | 1.501 |
| C4:C5 | 1.379 |
| C5:C6 | 1.409 |
| C6:N7 | 1.330 |
| N7:N8 | 1.345 |
| C3-C9 | 1.536 |
| C9-C10 | 1.524 |
| C9-C11 | 1.502 |
| C11:C12 | 1.397 |
| C12:N13 | 1.320 |
| N13:C14 | 1.344 |
| C14-C15 | 1.495 |
| C15-C16 | 1.527 |
| C16-C17 | 1.548 |
| C17-N18 | 1.460 |
| N18-C19 | 1.447 |
| N18-C20 | 1.458 |
| C20-N21 | 1.450 |
| C14:N22 | 1.335 |
| N22:N23 | 1.329 |
| N8:C4 | 1.353 |
| N23:C11 | 1.330 |
| N21-C16 | 1.477 |
| C1-H24 | 1.093 |
| C1-H25 | 1.092 |
| C1-H26 | 1.086 |
| C3-H27 | 1.098 |
| C5-H28 | 1.075 |
| C6-H29 | 1.076 |
| N8-H30 | 1.005 |
| C9-H31 | 1.093 |
| C10-H32 | 1.089 |
| C10-H33 | 1.087 |
| C10-H34 | 1.089 |
| C12-H35 | 1.084 |
| C15-H36 | 1.090 |
| C15-H37 | 1.090 |
| C16-H38 | 1.090 |
| C17-H39 | 1.091 |
| C17-H40 | 1.099 |
| C19-H41 | 1.089 |
| C19-H42 | 1.101 |
| C19-H43 | 1.089 |
| C20-H44 | 1.102 |
| C20-H45 | 1.089 |
| N21-H46 | 1.013 |

| angle | value (degrees) |
| --- | --- |
| C1-O2-C3 | 112.6 |
| O2-C3-C4 | 111.6 |
| O2-C3-C9 | 106.7 |
| C4-C3-C9 | 111.4 |
| C3-C4-C5 | 131.5 |
| C3-C4-N8 | 122.5 |
| C5-C4-N8 | 105.9 |
| C4-C5-C6 | 104.6 |
| C5-C6-N7 | 111.9 |
| C6-N7-N8 | 104.0 |
| N7-N8-C4 | 113.5 |
| C3-C9-C10 | 111.1 |
| C3-C9-C11 | 108.9 |
| C10-C9-C11 | 112.0 |

**CO[C@H](c1ccn[nH]1)[C@@H](C)c1cnc(C[C@H]2CN(C)CN2)nn1**

| bond | length (Å) |
| --- | --- |
| C1-O2 | 1.417 |
| O2-C3 | 1.419 |
| C3-C4 | 1.495 |
| C4:C5 | 1.378 |
| C5:C6 | 1.410 |
| C6:N7 | 1.329 |
| N7:N8 | 1.344 |
| C3-C9 | 1.534 |
| C9-C10 | 1.524 |
| C9-C11 | 1.504 |
| C11:C12 | 1.397 |
| C12:N13 | 1.319 |
| N13:C14 | 1.347 |
| C14-C15 | 1.495 |
| C15-C16 | 1.532 |
| C16-C17 | 1.524 |
| C17-N18 | 1.453 |
| N18-C19 | 1.444 |
| N18-C20 | 1.453 |
| C20-N21 | 1.463 |
| C14:N22 | 1.334 |
| N22:N23 | 1.331 |
| N8:C4 | 1.353 |
| N23:C11 | 1.327 |
| N21-C16 | 1.475 |
| C1-H24 | 1.093 |
| C1-H25 | 1.086 |
| C1-H26 | 1.092 |
| C3-H27 | 1.096 |
| C5-H28 | 1.075 |
| C6-H29 | 1.076 |
| N8-H30 | 1.004 |
| C9-H31 | 1.093 |
| C10-H32 | 1.088 |
| C10-H33 | 1.089 |
| C10-H34 | 1.089 |
| C12-H35 | 1.083 |
| C15-H36 | 1.088 |
| C15-H37 | 1.090 |
| C16-H38 | 1.092 |
| C17-H39 | 1.103 |
| C17-H40 | 1.089 |
| C19-H41 | 1.089 |
| C19-H42 | 1.102 |
| C19-H43 | 1.089 |
| C20-H44 | 1.107 |
| C20-H45 | 1.090 |
| N21-H46 | 1.011 |

| angle | value (degrees) |
| --- | --- |
| C1-O2-C3 | 112.5 |
| O2-C3-C4 | 110.3 |
| O2-C3-C9 | 106.0 |
| C4-C3-C9 | 113.2 |
| C3-C4-C5 | 133.3 |
| C3-C4-N8 | 120.8 |
| C5-C4-N8 | 105.9 |
| C4-C5-C6 | 104.7 |
| C5-C6-N7 | 111.8 |
| C6-N7-N8 | 104.1 |
| N7-N8-C4 | 113.5 |
| C3-C9-C10 | 112.0 |
| C3-C9-C11 | 107.8 |
| C10-C9-C11 | 111.5 |

**CO[C@H](c1ccn[nH]1)[C@@H](C)c1cnc(C[C@@H]2CN(C)CN2)nn1**

| bond | length (Å) |
| --- | --- |
| C1-O2 | 1.415 |
| O2-C3 | 1.408 |
| C3-C4 | 1.504 |
| C4:C5 | 1.381 |
| C5:C6 | 1.407 |
| C6:N7 | 1.329 |
| N7:N8 | 1.346 |
| C3-C9 | 1.545 |
| C9-C10 | 1.520 |
| C9-C11 | 1.503 |
| C11:C12 | 1.399 |
| C12:N13 | 1.321 |
| N13:C14 | 1.341 |
| C14-C15 | 1.491 |
| C15-C16 | 1.532 |
| C16-C17 | 1.543 |
| C17-N18 | 1.458 |
| N18-C19 | 1.447 |
| N18-C20 | 1.459 |
| C20-N21 | 1.451 |
| C14:N22 | 1.334 |
| N22:N23 | 1.329 |
| N8:C4 | 1.354 |
| N23:C11 | 1.331 |
| N21-C16 | 1.482 |
| C1-H24 | 1.093 |
| C1-H25 | 1.092 |
| C1-H26 | 1.086 |
| C3-H27 | 1.097 |
| C5-H28 | 1.075 |
| C6-H29 | 1.076 |
| N8-H30 | 1.013 |
| C9-H31 | 1.091 |
| C10-H32 | 1.087 |
| C10-H33 | 1.090 |
| C10-H34 | 1.090 |
| C12-H35 | 1.082 |
| C15-H36 | 1.091 |
| C15-H37 | 1.089 |
| C16-H38 | 1.089 |
| C17-H39 | 1.103 |
| C17-H40 | 1.089 |
| C19-H41 | 1.101 |
| C19-H42 | 1.089 |
| C19-H43 | 1.089 |
| C20-H44 | 1.103 |
| C20-H45 | 1.088 |
| N21-H46 | 1.016 |

| angle | value (degrees) |
| --- | --- |
| C1-O2-C3 | 112.5 |
| O2-C3-C4 | 111.3 |
| O2-C3-C9 | 107.3 |
| C4-C3-C9 | 112.5 |
| C3-C4-C5 | 130.6 |
| C3-C4-N8 | 123.3 |
| C5-C4-N8 | 106.0 |
| C4-C5-C6 | 104.8 |
| C5-C6-N7 | 111.7 |
| C6-N7-N8 | 104.5 |
| N7-N8-C4 | 113.0 |
| C3-C9-C10 | 112.5 |
| C3-C9-C11 | 106.1 |
| C10-C9-C11 | 114.3 |